# Bonds broken and formed (computed, gas phase, 298.15 K, bond dissociation enthalpies in kcal/mol, ±0.4 kcal/mol)

ClC1COO1 + CCl -> CC1(Cl)COO1 + Cl: ΔH -14.2 kcal/mol
  broken: C-H in ClC1COO1 95.7, C-Cl in CCl 83.6
  formed: C-C in CC1(Cl)COO1 90.5, H-Cl in Cl 103.0